Enthalpies of isomers, computed (isolated molecules, 298.15 K)

C8H15NO (±0.2 kcal/mol)

| isomer | enthalpy above the lowest of these (kcal/mol) |
| --- | --- |
| CC(C)(C)C/C=N/CC=O | 0.0 |
| CC(C)(C)C/C=N\CC=O | 2.8 |

C9H17NO (±0.5 kcal/mol)

| isomer | enthalpy above the lowest of these (kcal/mol) |
| --- | --- |
| N[C@H]1CO[C@@H]2CCCC[C@H]2C1 | 0.0 |
| CO[C@H]1CCN[C@H]2CCC[C@H]21 | 15.0 |
| CO[C@]12CCC[C@H]1CCNC2 | 15.5 |
| C=C[C@H]1CCC[C@@](N)(OC)C1 | 17.1 |
| ON[C@H]1CC[C@@H]2CCC[C@H]2C1 | 31.7 |

C6H12O4S (±0.2 kcal/mol)

| isomer | enthalpy above the lowest of these (kcal/mol) |
| --- | --- |
| CS(=O)(=O)OC/C=C/CCO | 0.0 |
| CS(=O)(=O)OC/C=C\CCO | 1.6 |

C12H14O2 (±0.6 kcal/mol)

| isomer | enthalpy above the lowest of these (kcal/mol) |
| --- | --- |
| C=CC[C@H](OC(C)=O)c1ccccc1 | 0.0 |
| Cc1ccc(C(=C=O)CCCO)cc1 | 14.9 |
| O=C=C(CCO)CCc1ccccc1 | 17.6 |
| C=C(CO)CO/C=C\c1ccccc1 | 33.6 |
| C=C(CO/C=C/C)Oc1ccccc1 | 39.0 |

C13H9NO2 (±0.3 kcal/mol)

| isomer | enthalpy above the lowest of these (kcal/mol) |
| --- | --- |
| N#Cc1ccc([C@H]2O[C@@H]2c2ccco2)cc1 | 0.0 |
| N#Cc1ccc([C@H]2O[C@H]2c2ccco2)cc1 | 1.3 |

C9H13NO2S (±0.2 kcal/mol)

| isomer | enthalpy above the lowest of these (kcal/mol) |
| --- | --- |
| C=C[C@H](S/C=C\[N+](=O)[O-])C1CCC1 | 0.0 |
| C=C[C@H](S/C=C/[N+](=O)[O-])C1CCC1 | 0.5 |

C19H30N2O3 (±0.3 kcal/mol)

| isomer | enthalpy above the lowest of these (kcal/mol) |
| --- | --- |
| CCOc1cccc(CC[C@H]2C[C@H]3COCC[C@]3(CNO)CN2)c1 | 0.0 |
| CCOc1cccc(CC[C@H]2C[C@H]3COCC[C@@]3(CNO)CN2)c1 | 3.6 |
| CCOc1cccc(CC[C@H]2C[C@@H]3COCC[C@]3(CNO)CN2)c1 | 4.4 |
| CCOc1cccc(CC[C@H]2C[C@@H]3COCC[C@@]3(CNO)CN2)c1 | 4.8 |

C7H13N2P (±0.2 kcal/mol)

| isomer | enthalpy above the lowest of these (kcal/mol) |
| --- | --- |
| CN(/C=C/P(C)C)CC#N | 0.0 |
| CN(/C=C\P(C)C)CC#N | 2.6 |